# Conformers (calculated, gas phase, atoms numbered as in the SMILES, hydrogens last, ±0.4 kJ/mol)

## CC/N=C/CS

| conformer | shape | ΔE (kJ/mol) |
| --- | --- | --- |
| 1 | C1-C2-N3-C4 -118°; N3-C4-C5-S6 -115°; C4-C5-S6-H15 62° | 0.0 |
| 2 | C1-C2-N3-C4 119°; N3-C4-C5-S6 -115°; C4-C5-S6-H15 61° | 0.3 |
| 3 | C1-C2-N3-C4 -119°; N3-C4-C5-S6 -116°; C4-C5-S6-H15 -155° | 7.6 |
| 4 | C1-C2-N3-C4 -179°; N3-C4-C5-S6 -118°; C4-C5-S6-H15 -72° | 13.0 |

## CC/N=C\CS

| conformer | shape | ΔE (kJ/mol) |
| --- | --- | --- |
| 1 | C1-C2-N3-C4 97°; N3-C4-C5-S6 106°; C4-C5-S6-H15 -56° | 0.0 |
| 2 | C1-C2-N3-C4 88°; N3-C4-C5-S6 -120°; C4-C5-S6-H15 58° | 0.9 |
| 3 | C1-C2-N3-C4 167°; N3-C4-C5-S6 -112°; C4-C5-S6-H15 57° | 1.0 |
| 4 | C1-C2-N3-C4 -91°; N3-C4-C5-S6 113°; C4-C5-S6-H15 60° | 3.6 |
| 5 | C1-C2-N3-C4 -96°; N3-C4-C5-S6 -96°; C4-C5-S6-H15 -53° | 3.7 |

## CC[C@H]1C[C@](C)(C(F)(F)F)C[C@]1(N)O

| conformer | shape | ΔE (kJ/mol) |
| --- | --- | --- |
| 1 | C1-C2-C3-C4 67°; C4-C5-C7-F8 -173°; C11-C12-N13-H28 -177°; C11-C12-O14-H30 66° | 0.0 |
| 2 | C1-C2-C3-C4 176°; C4-C5-C7-F8 -54°; C11-C12-N13-H28 -63°; C11-C12-O14-H30 -63° | 1.2 |
| 3 | C1-C2-C3-C4 67°; C4-C5-C7-F8 -54°; C11-C12-N13-H28 163°; C11-C12-O14-H30 83° | 5.2 |
| 4 | C1-C2-C3-C4 -33°; C4-C5-C7-F8 66°; C11-C12-N13-H28 -63°; C11-C12-O14-H30 -60° | 9.3 |

## CC[C@H]1C[C@](C)(C(F)(F)F)C[C@@]1(N)O

| conformer | shape | ΔE (kJ/mol) |
| --- | --- | --- |
| 1 | C1-C2-C3-C4 65°; C4-C5-C7-F8 -174°; C11-C12-N13-H28 53°; C11-C12-O14-H30 -173° | 0.0 |
| 2 | C1-C2-C3-C4 168°; C4-C5-C7-F8 -173°; C11-C12-N13-H28 47°; C11-C12-O14-H30 -169° | 4.4 |
| 3 | C1-C2-C3-C4 63°; C4-C5-C7-F8 -174°; C11-C12-N13-H28 55°; C11-C12-O14-H30 -64° | 4.5 |
| 4 | C1-C2-C3-C4 175°; C4-C5-C7-F8 66°; C11-C12-N13-H28 -177°; C11-C12-O14-H30 173° | 8.6 |
| 5 | C1-C2-C3-C4 63°; C4-C5-C7-F8 66°; C11-C12-N13-H28 61°; C11-C12-O14-H30 64° | 11.1 |

## CC[C@H]1C[C@@](C)(C(F)(F)F)C[C@@]1(N)O

| conformer | shape | ΔE (kJ/mol) |
| --- | --- | --- |
| 1 | C1-C2-C3-C4 64°; C4-C5-C7-F8 61°; C11-C12-N13-H28 -179°; C11-C12-O14-H30 36° | 0.0 |
| 2 | C1-C2-C3-C4 66°; C4-C5-C7-F8 -178°; C11-C12-N13-H28 -176°; C11-C12-O14-H30 -70° | 2.7 |
| 3 | C1-C2-C3-C4 179°; C4-C5-C7-F8 -59°; C11-C12-N13-H28 62°; C11-C12-O14-H30 39° | 4.8 |
| 4 | C1-C2-C3-C4 -180°; C4-C5-C7-F8 -179°; C11-C12-N13-H28 -172°; C11-C12-O14-H30 -71° | 7.5 |
| 5 | C1-C2-C3-C4 -47°; C4-C5-C7-F8 -180°; C11-C12-N13-H28 -180°; C11-C12-O14-H30 39° | 9.0 |

## CS[C@H](O)C(=O)OCC(=O)O

| conformer | shape | ΔE (kJ/mol) |
| --- | --- | --- |
| 1 | C1-S2-C3-O4 63°; S2-C3-O4-H16 -104°; S2-C3-C5-O6 107°; C3-C5-O7-C8 177°; C5-O7-C8-C9 -74°; hydrogen bond O4-H···O6 2.09 Å | 0.0 |
| 2 | C1-S2-C3-O4 -60°; S2-C3-O4-H16 -91°; S2-C3-C5-O6 107°; C3-C5-O7-C8 -178°; C5-O7-C8-C9 75°; hydrogen bond O4-H···O6 2.16 Å | 5.5 |
| 3 | C1-S2-C3-O4 59°; S2-C3-O4-H16 -102°; S2-C3-C5-O6 103°; C3-C5-O7-C8 179°; C5-O7-C8-C9 -71°; hydrogen bond O4-H···O6 2.11 Å | 6.1 |
| 4 | C1-S2-C3-O4 -60°; S2-C3-O4-H16 -85°; S2-C3-C5-O6 104°; C3-C5-O7-C8 174°; C5-O7-C8-C9 -72° | 6.6 |
| 5 | C1-S2-C3-O4 57°; S2-C3-O4-H16 -102°; S2-C3-C5-O6 101°; C3-C5-O7-C8 178°; C5-O7-C8-C9 73°; hydrogen bond O4-H···O6 2.11 Å | 6.9 |